Conformers, computed (isolated molecules, atoms numbered as in the SMILES, hydrogens last, ±0.4 kJ/mol)

**Cc1cc(/C=N/O)ccc1O[C@@]1(S(N)(=O)=O)CCCC[C@@H](NN)S1**

| conformer | shape | energy above the lowest (kJ/mol) |
| --- | --- | --- |
| 1 | C3-C4-C5-N6 0°; C5-N6-O7-H30 -180°; C9-C10-O11-C12 68°; C10-O11-C12-S13 -113°; O11-C12-S13-N14 -51° | 0.0 |
| 2 | C3-C4-C5-N6 1°; C5-N6-O7-H30 -179°; C9-C10-O11-C12 -43°; C10-O11-C12-S13 99°; O11-C12-S13-N14 -178° | 2.6 |
| 3 | C3-C4-C5-N6 -1°; C5-N6-O7-H30 -180°; C9-C10-O11-C12 -62°; C10-O11-C12-S13 109°; O11-C12-S13-N14 41° | 12.9 |
| 4 | C3-C4-C5-N6 -1°; C5-N6-O7-H30 180°; C9-C10-O11-C12 53°; C10-O11-C12-S13 48°; O11-C12-S13-N14 -84° | 21.5 |
| 5 | C3-C4-C5-N6 2°; C5-N6-O7-H30 -179°; C9-C10-O11-C12 59°; C10-O11-C12-S13 49°; O11-C12-S13-N14 -74° | 28.7 |

**Cc1cc(/C=N/O)ccc1O[C@@]1(S(N)(=O)=O)CCCC[C@H](NN)S1**

| conformer | shape | energy above the lowest (kJ/mol) |
| --- | --- | --- |
| 1 | C3-C4-C5-N6 -2°; C5-N6-O7-H30 180°; C9-C10-O11-C12 -87°; C10-O11-C12-S13 72°; O11-C12-S13-N14 -80°; hydrogen bond N23-H···O16 2.17 Å | 0.0 |
| 2 | C3-C4-C5-N6 -180°; C5-N6-O7-H30 -179°; C9-C10-O11-C12 80°; C10-O11-C12-S13 173°; O11-C12-S13-N14 175° | 22.3 |
| 3 | C3-C4-C5-N6 179°; C5-N6-O7-H30 -180°; C9-C10-O11-C12 85°; C10-O11-C12-S13 167°; O11-C12-S13-N14 -60° | 24.6 |
| 4 | C3-C4-C5-N6 175°; C5-N6-O7-H30 -179°; C9-C10-O11-C12 79°; C10-O11-C12-S13 165°; O11-C12-S13-N14 -60° | 27.9 |
| 5 | C3-C4-C5-N6 3°; C5-N6-O7-H30 -180°; C9-C10-O11-C12 86°; C10-O11-C12-S13 168°; O11-C12-S13-N14 -61° | 32.5 |